## Geometry and vibrations (calculated, gas phase, Å, at the energy minimum)

### O=[N+]([O-])[C@H]1CCc2nsnc21, C5H5N3O2S

16
C5H5N3O2S
N 1.666 -1.404 1.554
H -0.541 -0.971 -1.841
C -1.055 0.219 -0.146
O -0.019 2.270 0.230
C -0.135 -0.086 -1.352
H 1.778 -1.182 -1.378
C 1.281 -0.402 -0.805
H -2.089 -0.075 -0.280
N -0.673 -0.771 2.206
S 0.654 -1.485 2.841
C 0.979 -0.810 0.601
H -0.139 0.728 -2.071
O -2.189 2.238 0.163
C -0.334 -0.459 0.974
N -1.096 1.705 0.109
H 1.912 0.485 -0.807

Harmonic vibrations (cm^-1): 22, 96, 104, 234, 257, 316, 402, 428, 519, 537, 650, 657, 710, 757, 786, 808, 820, 836, 888, 923, 940, 1026, 1060, 1154, 1185, 1222, 1273, 1300, 1325, 1346, 1396, 1404, 1463, 1480, 1495, 1568, 1619, 3077, 3080, 3129, 3140, 3160
Zero-point energy: 290.6 kJ/mol
Entropy at 298.15 K (vibrations below 60 cm^-1 counted as 60): 392.1 J/(mol K)
Rotational constants (GHz): 1.902, 0.786, 0.647

### NS(=O)(=O)/C(=N\O)c1ccc2cncc(C(=O)O)c2c1, C11H9N3O5S

29
C11H9N3O5S
O 1.895 -0.181 2.674
C 0.095 -0.109 0.431
C -0.513 -0.475 -0.749
O 1.662 1.433 4.195
C -0.115 1.184 0.969
H -1.801 0.123 -2.388
C -1.570 1.674 -0.947
O -0.129 -4.058 -0.947
H 2.290 0.840 4.626
N -0.684 3.798 1.934
H 2.198 -2.509 -2.876
N -0.377 -2.803 -0.399
H -0.278 -4.641 -0.199
H 0.552 3.332 3.522
O -1.069 -2.857 -3.519
C -0.965 2.072 0.269
O 0.378 -0.831 -3.539
C 0.134 2.949 2.603
S 0.021 -2.103 -3.008
H 0.736 -0.804 0.945
H 1.260 -3.901 -2.604
H -2.214 2.372 -1.464
H -1.853 4.040 0.274
C -1.345 0.426 -1.457
C 0.453 1.675 2.186
C 1.393 0.866 3.001
C -0.309 -1.850 -1.251
N 1.355 -3.020 -3.090
C -1.200 3.359 0.811

Harmonic vibrations (cm^-1): 28, 31, 41, 55, 97, 119, 150, 188, 201, 222, 234, 242, 281, 318, 338, 352, 378, 387, 402, 437, 461, 478, 486, 494, 514, 567, 581, 593, 595, 600, 643, 657, 685, 689, 726, 776, 803, 824, 833, 887, 889, 937, 942, 970, 982, 994, 1026, 1060, 1101, 1129, 1165, 1184, 1212, 1235, 1251, 1282, 1289, 1356, 1378, 1400, 1403, 1417, 1434, 1435, 1501, 1534, 1592, 1612, 1621, 1647, 1671, 1789, 3152, 3186, 3213, 3222, 3254, 3532, 3654, 3777, 3833
Zero-point energy: 536.3 kJ/mol
Entropy at 298.15 K (vibrations below 60 cm^-1 counted as 60): 557.2 J/(mol K)
Rotational constants (GHz): 0.618, 0.182, 0.151

### C=Cc1ccoc1OC[Si@](C)(CCN)CCCCc1nnsn1, C15H24N4O2SSi

47
C15H24N4O2SSi
C -1.495 4.094 -3.231
H -2.346 -0.131 -0.052
H 1.014 -2.637 0.381
O 2.281 1.306 -2.727
H 3.847 -0.892 0.283
O 0.426 0.140 -3.435
H -0.124 -3.189 -0.819
H -1.571 2.044 -3.656
Si -0.056 -0.755 -0.788
S -1.765 0.365 6.218
H 1.741 -1.197 -2.508
C 0.842 0.553 0.228
N -0.727 -1.691 5.519
C -1.903 -2.189 3.391
C 2.133 0.069 0.877
C -1.829 -0.204 -1.011
C 2.588 2.615 -2.443
N 2.971 -0.595 -0.124
H -0.991 -3.800 1.373
H -1.843 -3.239 3.681
C -1.693 -1.350 4.604
C 1.506 3.404 -2.617
H 0.160 0.921 1.000
C 0.966 1.296 -3.071
H 2.637 0.905 1.375
H 1.901 -0.667 1.650
H 1.473 4.469 -2.470
C -0.957 2.874 -3.329
N -2.362 -0.236 4.840
N -0.649 -0.829 6.480
H 0.143 -2.060 2.745
H -2.901 -1.996 3.001
C 0.006 -2.466 -0.007
H -2.387 -0.897 -1.642
H 0.173 -1.815 -3.016
H -0.915 4.949 -2.911
H 3.602 2.802 -2.144
H -2.042 -2.584 0.682
H -0.908 -0.830 2.063
C 0.674 -0.977 -2.531
H 3.194 0.052 -0.871
H 1.050 1.417 -0.411
C 0.424 2.546 -3.028
C -1.036 -2.748 1.080
H -1.868 0.781 -1.480
H -2.534 4.263 -3.472
C -0.851 -1.890 2.323

Harmonic vibrations (cm^-1): 13, 14, 22, 31, 36, 55, 63, 75, 92, 103, 111, 118, 128, 150, 153, 170, 181, 192, 204, 214, 233, 245, 251, 274, 305, 329, 337, 351, 358, 425, 446, 473, 557, 571, 584, 592, 597, 612, 653, 663, 683, 686, 692, 710, 716, 733, 743, 759, 768, 774, 799, 814, 833, 854, 862, 865, 876, 879, 899, 906, 937, 985, 993, 995, 1008, 1023, 1033, 1037, 1049, 1063, 1076, 1088, 1104, 1112, 1113, 1174, 1192, 1221, 1224, 1246, 1266, 1273, 1285, 1290, 1296, 1298, 1314, 1315, 1335, 1338, 1340, 1347, 1372, 1406, 1421, 1442, 1456, 1457, 1461, 1467, 1470, 1478, 1494, 1496, 1507, 1515, 1531, 1570, 1643, 1659, 1704, 2988, 3012, 3019, 3023, 3024, 3030, 3047, 3054, 3057, 3062, 3068, 3072, 3078, 3104, 3110, 3115, 3121, 3152, 3168, 3246, 3258, 3291, 3494, 3583
Zero-point energy: 1004.4 kJ/mol
Entropy at 298.15 K (vibrations below 60 cm^-1 counted as 60): 722.7 J/(mol K)
Rotational constants (GHz): 0.364, 0.095, 0.091

### N[C@@H]1C=C[C@H](N)C=C1, C6H10N2

18
C6H10N2
C -0.943 0.635 -1.055
H 0.700 -2.369 -0.451
H -0.256 -1.071 -2.255
H -0.315 -1.651 1.795
H -0.235 0.832 2.356
C -0.848 1.115 0.366
H 2.003 -1.912 1.752
H 0.587 1.777 -1.771
C 0.241 -1.409 -0.241
H 2.239 -0.399 1.209
C 0.278 -0.957 1.191
C -0.290 -0.701 -1.238
H -0.872 2.452 -2.003
N 1.626 -0.973 1.777
N -0.371 1.573 -2.031
H -1.245 2.105 0.563
H -2.000 0.536 -1.324
C -0.299 0.416 1.359

Harmonic vibrations (cm^-1): 62, 206, 235, 276, 305, 342, 392, 499, 524, 582, 642, 742, 752, 846, 852, 895, 906, 949, 998, 1004, 1031, 1079, 1116, 1129, 1180, 1186, 1192, 1215, 1348, 1360, 1390, 1396, 1421, 1453, 1655, 1656, 1683, 1728, 3010, 3011, 3147, 3148, 3179, 3181, 3483, 3484, 3572, 3573
Zero-point energy: 412.8 kJ/mol
Entropy at 298.15 K (vibrations below 60 cm^-1 counted as 60): 352.8 J/(mol K)
Rotational constants (GHz): 3.983, 1.552, 1.304